## Computed electron affinities of radicals (isolated molecules, 298.15 K, from a machine-learned potential, ±0.6 kcal/mol)

radical: anion | electron affinity (kcal/mol)
- CN(C)c1nc(C[O])cc(-c2ccccc2)n1: CN(C)c1nc(C[O-])cc(-c2ccccc2)n1 | 54.3
- CN(C)c1nc([O])cc(C2CC2)n1: CN(C)c1nc([O-])cc(C2CC2)n1 | 71.5
- CN(C)c1nc(Cl)cc(C([O])=O)n1: CN(C)c1nc(Cl)cc(C(=O)[O-])n1 | 89.9